# Computed conformers (gas phase, atoms numbered as in the SMILES, hydrogens last, ±0.004 eV)

## CP(C)c1ncccc1C(F)(F)F

| conformer | shape | ΔE (eV) |
| --- | --- | --- |
| 1 | C1-P2-C4-N5 -77°; C8-C9-C10-F11 126° | 0.000 |
| 2 | C1-P2-C4-N5 21°; C8-C9-C10-F11 27° | 0.037 |

## COC(CC(=O)O)(OC)C(C)(C)C

| conformer | shape | ΔE (eV) |
| --- | --- | --- |
| 1 | C1-O2-C3-C4 -53°; O2-C3-C4-C5 180°; C3-C4-C5-O6 129°; C4-C5-O7-H19 12°; O2-C3-O8-C9 52°; hydrogen bond O7-H···O8 1.83 Å | 0.000 |
| 2 | C1-O2-C3-C4 -50°; O2-C3-C4-C5 74°; C3-C4-C5-O6 -140°; C4-C5-O7-H19 -10°; O2-C3-O8-C9 44°; hydrogen bond O7-H···O8 1.71 Å | 0.006 |
| 3 | C1-O2-C3-C4 56°; O2-C3-C4-C5 -97°; C3-C4-C5-O6 85°; C4-C5-O7-H19 179°; O2-C3-O8-C9 -49° | 0.049 |
| 4 | C1-O2-C3-C4 168°; O2-C3-C4-C5 68°; C3-C4-C5-O6 107°; C4-C5-O7-H19 -179°; O2-C3-O8-C9 57° | 0.097 |

## COc1cnnc2c1[C@@H](C(F)(F)F)[C@@H]1[C@H](CC[C@@H]1CN)C2

| conformer | shape | ΔE (eV) |
| --- | --- | --- |
| 1 | C1-O2-C3-C4 1°; C8-C9-C10-F11 147°; C17-C18-C19-N20 175°; C18-C19-N20-H36 176° | 0.000 |
| 2 | C1-O2-C3-C4 0°; C8-C9-C10-F11 153°; C17-C18-C19-N20 177°; C18-C19-N20-H36 176° | 0.003 |
| 3 | C1-O2-C3-C4 2°; C8-C9-C10-F11 47°; C17-C18-C19-N20 -179°; C18-C19-N20-H36 106° | 0.061 |
| 4 | C1-O2-C3-C4 1°; C8-C9-C10-F11 -66°; C17-C18-C19-N20 71°; C18-C19-N20-H36 178° | 0.068 |
| 5 | C1-O2-C3-C4 0°; C8-C9-C10-F11 89°; C17-C18-C19-N20 -49°; C18-C19-N20-H36 -87° | 0.075 |

## COc1cnnc2c1[C@@H](C(F)(F)F)[C@@H]1[C@H](CN)CC[C@H]1C2

| conformer | shape | ΔE (eV) |
| --- | --- | --- |
| 1 | C1-O2-C3-C4 2°; C8-C9-C10-F11 -61°; C14-C15-C16-N17 76°; C15-C16-N17-H31 174° | 0.000 |
| 2 | C1-O2-C3-C4 2°; C8-C9-C10-F11 61°; C14-C15-C16-N17 -53°; C15-C16-N17-H31 -67° | 0.003 |
| 3 | C1-O2-C3-C4 2°; C8-C9-C10-F11 61°; C14-C15-C16-N17 -174°; C15-C16-N17-H31 -64° | 0.048 |
| 4 | C1-O2-C3-C4 2°; C8-C9-C10-F11 61°; C14-C15-C16-N17 -56°; C15-C16-N17-H31 -60° | 0.073 |

## COc1cnnc2c1[C@@H](C(F)(F)F)[C@H]1[C@@H](CN)CC[C@H]1C2

| conformer | shape | ΔE (eV) |
| --- | --- | --- |
| 1 | C1-O2-C3-C4 1°; C8-C9-C10-F11 71°; C14-C15-C16-N17 -53°; C15-C16-N17-H31 -65° | 0.000 |
| 2 | C1-O2-C3-C4 -2°; C8-C9-C10-F11 -55°; C14-C15-C16-N17 -177°; C15-C16-N17-H31 70° | 0.045 |
| 3 | C1-O2-C3-C4 2°; C8-C9-C10-F11 71°; C14-C15-C16-N17 -62°; C15-C16-N17-H31 -172° | 0.060 |
| 4 | C1-O2-C3-C4 1°; C8-C9-C10-F11 -168°; C14-C15-C16-N17 -171°; C15-C16-N17-H31 174° | 0.061 |
| 5 | C1-O2-C3-C4 -3°; C8-C9-C10-F11 69°; C14-C15-C16-N17 -174°; C15-C16-N17-H31 170° | 0.072 |

## CC(C)(C)c1nccc(C2CCC2)n1

| conformer | shape | ΔE (eV) |
| --- | --- | --- |
| 1 | C1-C2-C5-N6 -20°; C8-C9-C10-C11 128° | 0.000 |
| 2 | C1-C2-C5-N6 -179°; C8-C9-C10-C11 131° | 0.030 |
| 3 | C1-C2-C5-N6 122°; C8-C9-C10-C11 131° | 0.033 |
| 4 | C1-C2-C5-N6 161°; C8-C9-C10-C11 12° | 0.048 |
| 5 | C1-C2-C5-N6 96°; C8-C9-C10-C11 38° | 0.049 |